Computed electron affinities of radicals (isolated molecules, 298.15 K, ±2 kJ/mol)

radical	anion	electron affinity (kJ/mol)
CC(=O)N[C](NCN)C(=O)O	CC(=O)N[C-](NCN)C(=O)O	137
CC(=O)CN[C](OC(C)=O)C(=O)O	CC(=O)CN[C-](OC(C)=O)C(=O)O	150
CC(=O)[CH]NC(OC(C)=O)C(=O)O	CC(=O)[CH-]NC(OC(C)=O)C(=O)O	192
[CH2]C(=O)NC(NCN)C(=O)O	[CH2-]C(=O)NC(NCN)C(=O)O	204
[CH2]C(=O)CNC(OC(C)=O)C(=O)O	[CH2-]C(=O)CNC(OC(C)=O)C(=O)O	241
CC(=O)N[N]C(C(=O)O)[N+](=O)[O-]	CC(=O)N[N-]C(C(=O)O)[N+](=O)[O-]	298
CC(=O)[N]NC(C(=O)O)[N+](=O)[O-]	CC(=O)[N-]NC(C(=O)O)[N+](=O)[O-]	316
CC(=O)[N]C(NCN)C(=O)O	CC(=O)[N-]C(NCN)C(=O)O	345
CC(=O)NNC(C([O])=O)[N+](=O)[O-]	CC(=O)NNC(C(=O)[O-])[N+](=O)[O-]	456